## Computed geometry (isolated molecules, Å, at the energy minimum)

54
C16H30N6O2
H -0.099 0.060 4.608
C 1.241 1.134 -4.076
H 0.942 2.641 4.979
H 1.561 0.527 4.264
H -4.013 0.199 0.319
H -1.906 -1.612 1.515
N 2.203 1.123 0.519
H -2.274 0.980 1.549
H -0.764 3.198 1.189
O 0.357 1.919 5.216
H 0.733 1.382 -1.769
H 2.997 1.590 0.927
N -0.549 1.615 -0.068
H -0.948 1.616 2.938
H 3.171 -0.200 -0.855
H 0.426 1.882 0.021
H -1.692 3.228 -0.152
C 0.939 -1.874 -2.199
H -3.115 -3.468 1.005
C 1.748 0.050 1.421
C 0.526 0.881 4.262
H -0.774 0.618 -3.474
C -3.008 0.080 -0.082
C 2.571 0.719 -0.840
H 2.360 0.070 2.325
C -0.670 0.284 0.608
H 1.160 2.187 -3.781
O 1.966 0.426 -3.083
H -2.131 -3.970 2.212
N -1.340 2.629 0.581
H -0.073 -0.472 -4.671
C 0.428 -3.125 -1.900
N -1.402 -2.440 1.204
C -0.138 0.568 -4.357
H -2.830 0.855 -0.830
N -2.148 -3.647 1.255
C 0.272 0.172 1.843
C 0.091 1.298 2.867
H 1.614 -1.744 -3.029
H 0.684 -3.978 -2.514
H 3.173 1.521 -1.267
H 1.913 -0.922 0.953
H 0.017 -0.774 2.329
H -0.759 -4.260 -0.513
C 1.382 0.512 -1.791
C 0.603 -0.756 -1.433
C -0.280 -0.881 -0.335
H -2.946 -0.888 -0.577
C -0.708 -2.197 0.012
C -0.380 -3.291 -0.794
N -2.060 0.135 1.034
H 0.675 2.172 2.555
H -0.611 1.146 -5.152
H 1.862 1.085 -4.969

Structure: CCO[C@@H]1CNC[C@@H](CCO)[C@@](NC)(NN)c2c(NN)cccc21

54
C16H30N6O2
H -3.561 1.168 2.402
C 0.496 -1.534 2.386
N -1.936 1.688 1.350
H 1.193 -2.303 2.681
N -0.446 -0.524 -3.081
N -0.166 -0.803 -1.712
H 3.355 1.314 0.384
H -0.110 -5.131 -0.315
H -1.901 0.467 3.632
O 2.181 -2.868 0.715
C -1.194 0.540 1.608
H 1.537 3.209 -0.374
C 0.544 -1.065 1.073
C 2.929 -0.664 0.448
H 2.281 -4.809 0.242
H -2.753 -0.861 -1.712
H 3.732 -1.053 -0.193
C -2.855 0.054 -1.116
H 0.179 -1.086 -3.641
H -3.746 0.578 -1.456
H 0.057 -4.466 1.318
H 0.260 2.557 0.620
H -3.014 -0.248 -0.082
C -0.407 0.386 -0.863
N 2.577 0.714 0.164
H -2.755 2.467 2.979
H 3.259 -0.734 1.485
H 1.485 -1.659 -0.782
H 2.704 1.733 -1.668
H -1.641 1.315 -2.146
H -1.396 -0.780 -3.328
H -1.432 3.507 -0.930
C -1.238 0.019 2.909
H 0.608 5.309 -0.267
N -1.721 0.964 -1.200
C -0.415 -1.022 3.290
H 0.451 1.700 -2.284
C 0.537 2.761 -0.412
C 1.731 -1.596 0.272
H 1.804 -3.764 -1.099
C 0.647 1.465 -1.231
N -3.064 2.012 2.131
C 1.662 -3.954 -0.029
O -0.313 5.043 -0.292
H -0.462 -1.405 4.300
H -2.092 1.861 0.368
C -0.392 3.812 -0.996
H -0.746 -1.560 -1.367
C -0.351 -0.063 0.622
H -0.440 -3.421 -0.006
H 2.194 0.064 -1.807
C 2.094 0.961 -1.192
C 0.204 -4.259 0.260
H -0.155 3.964 -2.057

Structure: CCO[C@@H]1CNC[C@H](CCO)[C@@](NC)(NN)c2c(NN)cccc21

26
C9H13O2PS
H 0.602 3.429 -2.324
O -2.017 2.822 -0.918
S 2.037 -2.131 1.191
C 0.694 2.797 -1.442
H -0.204 0.209 -2.745
H 1.167 -0.231 -0.672
C -1.370 0.895 1.315
C -1.058 0.872 -2.618
H 0.471 -3.426 -0.038
H -2.163 1.630 1.316
H 1.518 2.098 -1.579
H 0.349 -3.743 1.724
H 0.893 3.425 -0.576
H 0.046 -1.514 3.242
H 1.706 -4.428 0.783
H -1.167 1.497 -3.503
P -0.865 1.937 -1.180
C 0.677 -0.967 1.257
C -0.131 -0.873 2.388
H -1.962 0.280 -2.490
C -1.161 0.058 2.409
O 2.766 -1.863 -0.071
C -0.545 0.807 0.195
C 1.024 -3.587 0.885
C 0.491 -0.131 0.169
H -1.796 0.139 3.280

Structure: C[S@@](=O)c1cccc(P(C)(C)=O)c1

36
C13H16N4O2S
C -0.260 3.147 1.939
H -1.039 3.568 2.564
H -0.298 -1.130 -2.378
N 1.260 -1.414 0.068
H -3.563 -3.077 1.448
C -2.008 -1.627 1.764
H -0.020 -3.570 -0.923
H 1.018 -0.742 -3.497
O 1.927 -2.757 -1.924
H -0.313 -0.311 1.845
C 0.644 -0.593 -2.484
C 0.474 0.886 -2.171
H 1.531 -0.565 0.548
H 1.446 1.369 -2.117
C 1.072 3.367 2.234
C -0.744 -1.193 1.387
C -2.576 -2.744 1.160
N -0.691 2.423 0.898
H -1.970 0.304 -0.389
N -0.258 1.100 -0.940
C 1.612 2.037 0.309
H 2.341 1.561 -0.331
N -1.650 0.953 -1.102
H -0.087 1.341 -2.988
H 1.357 3.959 3.090
H -2.284 -4.308 -0.279
H 3.078 2.914 1.583
C 0.225 1.883 0.090
S 1.850 -1.410 -1.466
C -0.031 -1.885 0.408
O 3.013 -0.581 -1.398
C 2.021 2.788 1.392
H -2.083 1.842 -0.869
C -0.584 -3.018 -0.186
C -1.858 -3.431 0.189
H -2.550 -1.083 2.525

Structure: NN(CCS(=O)(=O)Nc1ccccc1)c1ccccn1

27
C9H15NO2
H -0.415 -1.266 -1.137
H -1.723 -2.977 0.201
C -0.436 0.877 -0.992
C 1.119 1.003 -1.033
H -2.808 -0.884 -0.514
H -0.845 1.639 -0.325
O 0.550 -1.836 1.237
H -0.886 1.011 -1.974
H 2.084 -0.910 -0.608
H 1.872 2.946 -2.576
H 2.409 0.329 0.617
H -2.276 -0.064 0.951
C -1.860 -2.187 0.942
C -0.668 -0.501 -0.393
C 0.417 -0.553 0.670
C -0.664 -2.190 1.888
H -0.504 -3.180 2.308
H 0.158 0.168 1.462
C -2.009 -0.841 0.228
H 1.477 0.807 -2.044
C 1.657 -0.073 -0.056
C 1.523 2.399 -0.611
H 2.078 4.197 -1.396
O 1.532 2.750 0.554
H -0.844 -1.489 2.713
N 1.820 3.255 -1.625
H -2.758 -2.428 1.514

Structure: NC(=O)[C@@H]1C[C@@H]2CCCO[C@H]2C1

27
C9H15NO2
C 0.739 -0.541 0.307
H -1.985 -0.950 0.397
H 0.918 1.095 3.713
H -0.815 -0.258 2.574
N -0.893 -0.433 -3.870
C 0.910 1.048 2.623
O -1.615 1.295 -2.612
H -1.240 -1.705 -1.666
H 1.182 2.037 2.249
H 1.131 -1.631 -1.549
C -1.533 -0.135 -0.172
H 2.964 0.374 2.461
C -1.177 0.163 -2.677
H -2.304 0.594 -0.408
H -0.074 1.401 0.129
C -0.883 -0.695 -1.461
H 1.143 0.132 -1.670
H 1.775 -0.929 2.634
H -1.208 1.443 2.348
C 1.967 0.048 2.170
O 2.002 -0.112 0.756
H -0.908 0.142 -4.693
C -0.479 0.671 2.100
C -0.367 0.458 0.604
C 0.653 -0.720 -1.194
H 0.486 -1.492 0.807
H -0.389 -1.298 -3.901

Structure: NC(=O)[C@@H]1C[C@H]2CCCO[C@@H]2C1